**Calculated vibrations (isolated molecules, harmonic)**

**C[S@](=O)/C=C/C=C/C=C\CF, C8H11FOS**

Harmonic vibrations (cm^-1): 29, 45, 59, 73, 116, 158, 195, 219, 230, 240, 306, 338, 364, 394, 443, 504, 552, 636, 692, 749, 765, 798, 887, 950, 955, 974, 985, 1001, 1026, 1027, 1062, 1118, 1147, 1162, 1202, 1254, 1280, 1297, 1316, 1330, 1336, 1395, 1453, 1454, 1472, 1514, 1617, 1668, 1692, 3044, 3057, 3123, 3146, 3151, 3154, 3156, 3161, 3172, 3173, 3183
Zero-point energy: 454.6 kJ/mol
Entropy at 298.15 K (vibrations below 60 cm^-1 counted as 60): 476.6 J/(mol K)
Rotational constants (GHz): 2.728, 0.240, 0.230

**C[S@](=O)/C=C/C=C\C=C/CF, C8H11FOS**

Harmonic vibrations (cm^-1): 27, 37, 47, 65, 118, 171, 182, 214, 234, 272, 303, 322, 366, 415, 486, 522, 560, 667, 692, 744, 783, 805, 843, 951, 964, 970, 976, 1000, 1004, 1015, 1046, 1100, 1120, 1163, 1208, 1259, 1270, 1295, 1322, 1330, 1382, 1420, 1454, 1472, 1478, 1520, 1603, 1661, 1690, 3043, 3063, 3127, 3150, 3158, 3160, 3168, 3171, 3178, 3188, 3195
Zero-point energy: 455.5 kJ/mol
Entropy at 298.15 K (vibrations below 60 cm^-1 counted as 60): 474.5 J/(mol K)
Rotational constants (GHz): 3.170, 0.256, 0.245

**COP(=O)(OC)O[C@H](C)CCO, C6H15O5P**

Harmonic vibrations (cm^-1): 40, 56, 88, 98, 118, 126, 128, 167, 175, 184, 219, 242, 249, 298, 342, 374, 408, 440, 478, 513, 538, 568, 646, 746, 804, 863, 876, 886, 978, 996, 1032, 1103, 1106, 1108, 1121, 1154, 1172, 1191, 1192, 1219, 1221, 1232, 1281, 1310, 1345, 1406, 1406, 1421, 1425, 1456, 1472, 1485, 1486, 1497, 1505, 1510, 1510, 1511, 1517, 1518, 3023, 3031, 3043, 3055, 3057, 3071, 3083, 3092, 3127, 3128, 3139, 3142, 3171, 3172, 3684
Zero-point energy: 595.6 kJ/mol
Entropy at 298.15 K (vibrations below 60 cm^-1 counted as 60): 506.3 J/(mol K)
Rotational constants (GHz): 1.070, 0.678, 0.531

**C=CO[C@H](C=C)c1ccc(OC)cc1, C12H14O2**

Harmonic vibrations (cm^-1): 36, 52, 84, 95, 112, 141, 177, 186, 240, 261, 274, 326, 374, 411, 425, 458, 496, 552, 584, 624, 643, 656, 708, 741, 790, 824, 834, 844, 862, 944, 956, 962, 982, 988, 990, 1016, 1031, 1047, 1081, 1100, 1127, 1183, 1192, 1213, 1225, 1242, 1285, 1312, 1329, 1338, 1338, 1364, 1388, 1446, 1450, 1455, 1480, 1507, 1518, 1555, 1632, 1665, 1678, 1694, 2996, 3021, 3089, 3150, 3159, 3165, 3168, 3179, 3192, 3203, 3208, 3220, 3244, 3274
Zero-point energy: 608.8 kJ/mol
Entropy at 298.15 K (vibrations below 60 cm^-1 counted as 60): 486.4 J/(mol K)
Rotational constants (GHz): 1.218, 0.410, 0.356

**C1C[C@H]2CO[C@H]3CCC[C@]23C1, C10H16O**

Harmonic vibrations (cm^-1): 69, 139, 179, 219, 263, 296, 370, 422, 494, 554, 582, 606, 664, 702, 753, 782, 845, 853, 880, 903, 916, 942, 956, 969, 997, 1006, 1026, 1030, 1064, 1073, 1096, 1125, 1164, 1183, 1190, 1204, 1232, 1241, 1248, 1266, 1276, 1285, 1297, 1318, 1326, 1330, 1340, 1349, 1358, 1369, 1388, 1436, 1492, 1493, 1496, 1506, 1512, 1519, 1522, 2916, 3018, 3038, 3042, 3048, 3048, 3066, 3073, 3073, 3093, 3095, 3097, 3106, 3111, 3113, 3128
Zero-point energy: 647.1 kJ/mol
Entropy at 298.15 K (vibrations below 60 cm^-1 counted as 60): 387.3 J/(mol K)
Rotational constants (GHz): 1.740, 1.174, 0.882

**C1C[C@H]2CO[C@@H]3CCC[C@]23C1, C10H16O**

Harmonic vibrations (cm^-1): 58, 143, 211, 231, 302, 326, 387, 411, 467, 530, 549, 618, 632, 726, 757, 847, 859, 865, 880, 912, 931, 946, 956, 976, 999, 1006, 1029, 1038, 1051, 1066, 1090, 1130, 1138, 1168, 1198, 1204, 1220, 1238, 1248, 1258, 1269, 1300, 1312, 1318, 1328, 1340, 1344, 1347, 1351, 1372, 1379, 1396, 1487, 1493, 1494, 1498, 1510, 1513, 1523, 2996, 3026, 3033, 3035, 3035, 3038, 3045, 3055, 3065, 3085, 3091, 3097, 3101, 3103, 3104, 3114
Zero-point energy: 647.2 kJ/mol
Entropy at 298.15 K (vibrations below 60 cm^-1 counted as 60): 385.3 J/(mol K)
Rotational constants (GHz): 1.783, 1.140, 0.864